# Reaction thermochemistry, computed (isolated molecules, 298.15 K, ±4 kJ/mol)

reaction                                                                                                         ΔH (kJ/mol)  Gibbs energy of reaction (kJ/mol)  log10 K
COC(=O)c1nc2ccc(O)cc2[nH]1 + chlorine (ClCl) = COC(=O)c1nc2cc(Cl)c(O)cc2[nH]1 + hydrogen chloride (Cl)           -126         -123                               21.5
COC(=O)c1nc2ccc(O)cc2[nH]1 + nitric acid (O[N+](=O)[O-]) = COC(=O)c1nc2ccc(O)c([N+](=O)[O-])c2[nH]1 + water (O)  -149         -139                               24.4